# Vibrations of CS(=O)(=O)[C@H]1CCNC[C@H]1CNc1csnn1, C9H16N4O2S2, calculated (isolated molecules, harmonic)

Vibrational wavenumbers, cm⁻¹: 33, 59, 63, 74, 95, 130, 150, 182, 202, 224, 243, 253, 260, 297, 318, 349, 387, 412, 450, 470, 501, 508, 532, 540, 587, 622, 651, 675, 707, 728, 773, 786, 788, 826, 838, 869, 894, 907, 941, 965, 976, 979, 994, 1019, 1043, 1064, 1109, 1124, 1151, 1167, 1179, 1201, 1220, 1234, 1262, 1274, 1296, 1311, 1322, 1338, 1351, 1353, 1360, 1367, 1378, 1391, 1404, 1430, 1462, 1463, 1483, 1493, 1495, 1497, 1504, 1511, 1586, 3021, 3024, 3030, 3037, 3045, 3063, 3068, 3092, 3096, 3104, 3110, 3168, 3178, 3234, 3535, 3616
Zero-point energy: 168.0 kcal/mol
Entropy at 298.15 K (vibrations below 60 cm^-1 counted as 60): 541.6 J/(mol K)
Rotational constants (GHz): 0.611, 0.252, 0.194